Conformers (computed, gas phase, atoms numbered as in the SMILES, hydrogens last, machine-learned potential, ±0.004 eV)

C=C(C)[P@H]COC

| conformer | shape | energy above the lowest (eV) |
| --- | --- | --- |
| 1 | C1-C2-P4-C5 -102°; C2-P4-C5-O6 -53°; P4-C5-O6-C7 179° | 0.000 |
| 2 | C1-C2-P4-C5 122°; C2-P4-C5-O6 -36°; P4-C5-O6-C7 -70° | 0.008 |
| 3 | C1-C2-P4-C5 -109°; C2-P4-C5-O6 -50°; P4-C5-O6-C7 -76° | 0.025 |
| 4 | C1-C2-P4-C5 110°; C2-P4-C5-O6 83°; P4-C5-O6-C7 178° | 0.060 |
| 5 | C1-C2-P4-C5 -111°; C2-P4-C5-O6 -176°; P4-C5-O6-C7 -77° | 0.072 |

CN(/C=C/C1CCC1)CCl

| conformer | shape | energy above the lowest (eV) |
| --- | --- | --- |
| 1 | C1-N2-C3-C4 -7°; C3-C4-C5-C6 -129°; C1-N2-C9-Cl10 -69° | 0.000 |
| 2 | C1-N2-C3-C4 144°; C3-C4-C5-C6 131°; C1-N2-C9-Cl10 -71° | 0.035 |
| 3 | C1-N2-C3-C4 -145°; C3-C4-C5-C6 -13°; C1-N2-C9-Cl10 71° | 0.061 |
| 4 | C1-N2-C3-C4 144°; C3-C4-C5-C6 -6°; C1-N2-C9-Cl10 -70° | 0.067 |
| 5 | C1-N2-C3-C4 -7°; C3-C4-C5-C6 43°; C1-N2-C9-Cl10 -69° | 0.091 |